## Interaction energies of c1cc[nH]c1 and C[N+](=O)[O-], N···N (computed, isolated molecules, molecules kept rigid in the shapes that they have in contact, zero with the same shapes far apart, ±0.4 kJ/mol)

distance (Å)  interaction energy (kJ/mol)
2.62          -13
2.82          -26
3.02          -29
3.22          -28
3.42          -24
3.72          -19
4.02          -15
4.52          -9
5.02          -6
6.02          -3
7.02          -2
9.02          -1